**Acidities (calculated, isolated molecules, 298.15 K, from a machine-learned potential, ±2 kJ/mol)**

**CC(C)CNC(=O)C(N)N(C)C**

ion formed: atom, deprotonation enthalpy (kJ/mol)
- CC(C)C[N-]C(=O)C(N)N(C)C: N, 1489.4
- CC(C)CNC(=O)C([NH-])N(C)C: N, 1574.3
- CC(C)CNC(=O)[C-](N)N(C)C: C, 1576.6

**CC(C)c1cocc1CN**

- CC(C)c1cocc1C[NH-]: N, 1628.1

**C=C(C)CC(=O)OCCC**

- C=C(C)[CH-]C(=O)OCCC: C, 1493.9

**C=NC(=O)COC(F)(F)F**

- C=NC(=O)[CH-]OC(F)(F)F: C, 1452.0

**C=NOC(=O)CO**

- C=NOC(=O)[CH-]O: C, 1528.8
- C=NOC(=O)C[O-]: O, 1546.2

**C#CCCOC=CCl**

- [C-]#CCCOC=CCl: C, 1561.2

**C#CCCS**

- C#CCC[S-]: S, 1463.4
- [C-]#CCCS: C, 1562.2

**NNc1cc[nH]c1**

- NNc1cc[n-]c1: N, 1486.3
- N[N-]c1cc[nH]c1: N, 1578.5
- [NH-]Nc1cc[nH]c1: N, 1638.9

**C=NOC(=O)CC=O**

- C=NOC(=O)[CH-]C=O: C, 1400.8

**CCNC(=O)C(N)C(F)(F)F**

- CC[N-]C(=O)C(N)C(F)(F)F: N, 1457.0
- CCNC(=O)[C-](N)C(F)(F)F: C, 1502.6
- CCNC(=O)C([NH-])C(F)(F)F: N, 1535.5